Bond strengths (calculated, gas phase, 298.15 K, machine-learned potential, ±0.02 eV)

CC(=O)c1cnc(Br)cn1

bond  radicals formed                               bond dissociation enthalpy (eV)
C-C   methyl radical ([CH3]) + O=[C]c1cnc(Br)cn1    3.860
C-C   acetyl radical (C[C]=O) + Brc1cn[c]cn1        4.082
C-Br  CC(=O)c1cn[c]cn1 + bromine atom ([Br])        3.343
C-H   [CH2]C(=O)c1cnc(Br)cn1 + hydrogen atom ([H])  4.144
C-H   CC(=O)c1[c]nc(Br)cn1 + hydrogen atom ([H])    4.772
C-H   CC(=O)c1cnc(Br)[c]n1 + hydrogen atom ([H])    4.728

CB(C)Cc1ccc(N)cc1

bond  radicals formed                              bond dissociation enthalpy (eV)
C-B   methyl radical ([CH3]) + C[B]Cc1ccc(N)cc1    4.497
C-B   C[B]C + [CH2]c1ccc(N)cc1                     3.852
C-C   [CH2]B(C)C + Nc1cc[c]cc1                     4.194
C-N   CB(C)Cc1cc[c]cc1 + amino radical ([NH2])     4.476
C-H   [CH2]B(C)Cc1ccc(N)cc1 + hydrogen atom ([H])  4.152
C-H   CB(C)[CH]c1ccc(N)cc1 + hydrogen atom ([H])   3.554
C-H   CB(C)Cc1[c]cc(N)cc1 + hydrogen atom ([H])    4.847
C-H   CB(C)Cc1c[c]c(N)cc1 + hydrogen atom ([H])    4.898
N-H   CB(C)Cc1ccc([NH])cc1 + hydrogen atom ([H])   3.850

C[Si](C)(C)c1nc[nH]n1

bond  radicals formed                                  bond dissociation enthalpy (eV)
C-Si  methyl radical ([CH3]) + C[Si](C)c1nc[nH]n1      3.983
C-Si  C[Si](C)C + [c]1nc[nH]n1                         4.795
C-H   [CH2][Si](C)(C)c1nc[nH]n1 + hydrogen atom ([H])  4.409
C-H   C[Si](C)(C)c1n[c][nH]n1 + hydrogen atom ([H])    5.078
N-H   C[Si](C)(C)C1=N[N]C=N1 + hydrogen atom ([H])     4.643

CNNC(c1cnncn1)c1ncnc(CNC(C)C)n1

bond  radicals formed                                             bond dissociation enthalpy (eV)
C-N   methyl radical ([CH3]) + CC(C)NCc1ncnc(C(N[NH])c2cnncn2)n1  2.823
N-N   C[NH] + CC(C)NCc1ncnc(C([NH])c2cnncn2)n1                    2.804
C-N   CN[NH] + CC(C)NCc1ncnc([CH]c2cnncn2)n1                      2.207
C-C   CNN[CH]c1ncnc(CNC(C)C)n1 + [c]1cnncn1                       3.229
C-C   CNN[CH]c1cnncn1 + CC(C)NCc1n[c]ncn1                         3.495
C-C   CNNC(c1cnncn1)c1n[c]ncn1 + [CH2]NC(C)C                      4.105
C-N   [CH2]c1ncnc(C(NNC)c2cnncn2)n1 + CC(C)[NH]                   3.300
C-N   CNNC(c1cnncn1)c1ncnc(C[NH])n1 + isopropyl radical (C[CH]C)  3.607
C-C   C[CH]NCc1ncnc(C(NNC)c2cnncn2)n1 + methyl radical ([CH3])    3.574
C-H   [CH2]NNC(c1cnncn1)c1ncnc(CNC(C)C)n1 + hydrogen atom ([H])   4.069
N-H   C[N]NC(c1cnncn1)c1ncnc(CNC(C)C)n1 + hydrogen atom ([H])     3.427
N-H   CN[N]C(c1cnncn1)c1ncnc(CNC(C)C)n1 + hydrogen atom ([H])     3.495
C-H   CNN[C](c1cnncn1)c1ncnc(CNC(C)C)n1 + hydrogen atom ([H])     3.264
C-H   CNNC(c1[c]nncn1)c1ncnc(CNC(C)C)n1 + hydrogen atom ([H])     4.738
C-H   CNNC(c1cnn[c]n1)c1ncnc(CNC(C)C)n1 + hydrogen atom ([H])     4.758
C-H   CNNC(c1cnncn1)c1n[c]nc(CNC(C)C)n1 + hydrogen atom ([H])     4.686
C-H   CNNC(c1cnncn1)c1ncnc([CH]NC(C)C)n1 + hydrogen atom ([H])    3.088
N-H   CNNC(c1cnncn1)c1ncnc(C[N]C(C)C)n1 + hydrogen atom ([H])     4.151
C-H   CNNC(c1cnncn1)c1ncnc(CN[C](C)C)n1 + hydrogen atom ([H])     3.958
C-H   [CH2]C(C)NCc1ncnc(C(NNC)c2cnncn2)n1 + hydrogen atom ([H])   4.425

CC(C)(C)CC(O)CC#N

bond  radicals formed                                bond dissociation enthalpy (eV)
C-C   methyl radical ([CH3]) + C[C](C)CC(O)CC#N      3.711
C-C   tert-butyl radical (C[C](C)C) + [CH2]C(O)CC#N  3.745
C-C   [CH2]C(C)(C)C + N#CC[CH]O                      3.778
C-O   CC(C)(C)C[CH]CC#N + hydroxyl radical ([OH])    4.145
C-C   CC(C)(C)C[CH]O + [CH2]C#N                      3.456
C-C   [CH2]C(O)CC(C)(C)C + [C]#N                     5.305
C-H   [CH2]C(C)(C)CC(O)CC#N + hydrogen atom ([H])    4.412
C-H   CC(C)(C)[CH]C(O)CC#N + hydrogen atom ([H])     4.291
C-H   CC(C)(C)C[C](O)CC#N + hydrogen atom ([H])      4.079
O-H   CC(C)(C)CC([O])CC#N + hydrogen atom ([H])      4.604
C-H   CC(C)(C)CC(O)[CH]C#N + hydrogen atom ([H])     4.118

FC(F)(F)c1cccc(OCS)c1

bond  radicals formed                                     bond dissociation enthalpy (eV)
C-F   fluorine atom ([F]) + F[C](F)c1cccc(OCS)c1          5.168
C-C   F[C](F)F + SCOc1c[c]ccc1                            4.787
C-O   FC(F)(F)c1c[c]ccc1 + [O]CS                          4.376
C-O   [O]c1cccc(C(F)(F)F)c1 + [CH2]S                      2.678
C-S   [CH2]Oc1cccc(C(F)(F)F)c1 + sulfanyl radical ([SH])  3.140
C-H   FC(F)(F)c1[c]ccc(OCS)c1 + hydrogen atom ([H])       4.992
C-H   FC(F)(F)c1c[c]cc(OCS)c1 + hydrogen atom ([H])       4.914
C-H   FC(F)(F)c1cc[c]c(OCS)c1 + hydrogen atom ([H])       4.878
C-H   FC(F)(F)c1cccc(O[CH]S)c1 + hydrogen atom ([H])      4.087
S-H   FC(F)(F)c1cccc(OC[S])c1 + hydrogen atom ([H])       3.779
C-H   FC(F)(F)c1[c]c(OCS)ccc1 + hydrogen atom ([H])       4.902

N#Cc1nccc(F)n1

bond  radicals formed                         bond dissociation enthalpy (eV)
C-C   [C]#N + Fc1ccn[c]n1                     5.390
C-F   N#Cc1n[c]ccn1 + fluorine atom ([F])     5.466
C-H   N#Cc1n[c]cc(F)n1 + hydrogen atom ([H])  4.748
C-H   N#Cc1nc[c]c(F)n1 + hydrogen atom ([H])  5.079

CC(C)c1ccc(-c2ccccc2)cc1

bond  radicals formed                                     bond dissociation enthalpy (eV)
C-C   methyl radical ([CH3]) + C[CH]c1ccc(-c2ccccc2)cc1   3.290
C-C   isopropyl radical (C[CH]C) + [c]1ccc(-c2ccccc2)cc1  4.382
C-C   CC(C)c1cc[c]cc1 + phenyl radical ([c]1ccccc1)       5.127
C-H   [CH2]C(C)c1ccc(-c2ccccc2)cc1 + hydrogen atom ([H])  4.402
C-H   C[C](C)c1ccc(-c2ccccc2)cc1 + hydrogen atom ([H])    3.739
C-H   CC(C)c1[c]cc(-c2ccccc2)cc1 + hydrogen atom ([H])    4.876
C-H   CC(C)c1c[c]c(-c2ccccc2)cc1 + hydrogen atom ([H])    4.872
C-H   CC(C)c1ccc(-c2[c]cccc2)cc1 + hydrogen atom ([H])    4.877
C-H   CC(C)c1ccc(-c2c[c]ccc2)cc1 + hydrogen atom ([H])    4.880
C-H   CC(C)c1ccc(-c2cc[c]cc2)cc1 + hydrogen atom ([H])    4.898